Computed tautomers (isolated molecules, 298.15 K, from a machine-learned potential, ±0.4 kcal/mol)

tautomer A: tautomer B | ΔH (A to B) (kcal/mol) | ΔG (A to B) (kcal/mol) | B at equilibrium (%)
C=CC(C=O)[N+](=O)[O-]: C=CC(C=O)=[N+]([O-])O | -1.7 | 0.4 | 34
C=CC(C=O)[N+](=O)[O-]: C=CC(=CO)[N+](=O)[O-] | -4.0 | -2.4 | 98
C=CC(C=O)[Si](C)(C)C: C=CC(=CO)[Si](C)(C)C | 5.4 | 5.8 | <1
C=CC(C=O)c1ccc(C#N)cc1: C=CC(=CO)c1ccc(C#N)cc1 | -0.1 | 0.5 | 30